**Torsional energies (computed, gas phase, the rest relaxed at each angle, atoms numbered as in the SMILES, hydrogens last, from a machine-learned potential, ±0.4 kJ/mol)**

**COc1ccc(-c2cccc(C)c2)cc1**

C1-O2-C3-C4 angle (degrees)	relative energy (kJ/mol)
-150	4.8
-120	11.6
-90	12.8
-60	11.3
-30	4.3
0	0.0
30	4.3
60	11.3
90	12.8
120	11.6
150	4.8
180	0.0

**C1CC([C@@H]2CCO2)C1**

C2-C3-C4-C5 angle (degrees)	relative energy (kJ/mol)
-150	10.4
-120	15.9
-90	9.6
-60	4.7
-30	14.0
0	21.8
30	5.7
60	0.0
90	11.1
120	17.4
150	8.4
180	3.4